Reaction thermochemistry, computed (isolated molecules, 298.15 K, from a machine-learned potential, ±3 kJ/mol):

{"reaction": "COC(=O)C1CSCC(P(C)C)C1 + chlorine (ClCl) ⇌ COC(=O)C1CSCC(Cl)(P(C)C)C1 + hydrogen chloride (Cl)", "type": "chlorination of a saturated carbon", "reaction_enthalpy_kj_per_mol": -126.9}
{"reaction": "COC(=O)C1CSCC(P(C)C)C1 + water (O) ⇌ methanol (CO) + CP(C)C1CSCC(C(=O)O)C1", "type": "hydrolysis of the C(=O)-O bond", "reaction_enthalpy_kj_per_mol": 21.9}
{"reaction": "COC(=O)C1CSCC(P(C)C)C1 + hydrogen peroxide (OO) ⇌ COC(=O)C1CC(P(C)C)CS(=O)C1 + water (O)", "type": "oxidation of the sulfur atom with hydrogen peroxide", "reaction_enthalpy_kj_per_mol": -217.1}
{"reaction": "COC(=O)C1CSCC(P(C)C)C1 + chlorine (ClCl) ⇌ COC(=O)C1CSCC(P(C)C)C1Cl + hydrogen chloride (Cl)", "type": "chlorination of a saturated carbon", "reaction_enthalpy_kj_per_mol": -125.7}